# Calculated electron affinities of radicals (gas phase, 298.15 K, machine-learned potential, ±0.03 eV)

{"radical": "[CH2]C(=O)CNS(=O)(=O)c1cccc(C=O)c1", "anion": "[CH2-]C(=O)CNS(=O)(=O)c1cccc(C=O)c1", "electron_affinity_ev": 2.885}
{"radical": "CC(=O)[CH]NS(=O)(=O)c1cccc(C=O)c1", "anion": "CC(=O)[CH-]NS(=O)(=O)c1cccc(C=O)c1", "electron_affinity_ev": 2.544}
{"radical": "CC(=O)C[N]S(=O)(=O)c1cccc(C=O)c1", "anion": "CC(=O)C[N-]S(=O)(=O)c1cccc(C=O)c1", "electron_affinity_ev": 3.791}
{"radical": "[NH]N1CCC(Cc2ccccc2)CC1=O", "anion": "[NH-]N1CCC(Cc2ccccc2)CC1=O", "electron_affinity_ev": 0.917}
{"radical": "NN1CCC(Cc2ccccc2)[CH]C1=O", "anion": "NN1CCC(Cc2ccccc2)[CH-]C1=O", "electron_affinity_ev": 1.691}